## Computed reaction energies (gas phase, 298.15 K, ±0.9 kcal/mol)

reaction: type | ΔH (kcal/mol) | Gibbs energy of reaction (kcal/mol)
CCC(=O)Nc1cccc(C(C)(C)C)c1 + C -> CC + CC(=O)Nc1cccc(C(C)(C)C)c1: exchange of groups with methane | 2.8 | 1.6
CCC(=O)Nc1cccc(C(C)(C)C)c1 + O[N+](=O)[O-] -> CCC(=O)Nc1cc(C(C)(C)C)ccc1[N+](=O)[O-] + O: nitration of the aromatic ring with nitric acid | -31.7 | -29.9
CCC(=O)Nc1cccc(C(C)(C)C)c1 + ClCl -> CCC(=O)Nc1cccc(C(C)(C)CCl)c1 + Cl: chlorination of a saturated carbon | -28.3 | -27.5
CCC(=O)Nc1cccc(C(C)(C)C)c1 + ClCl -> CCC(=O)Nc1ccc(Cl)c(C(C)(C)C)c1 + Cl: chlorination of the aromatic ring | -25.8 | -24.9